## Computed bonds broken and formed (isolated molecules, 298.15 K, bond dissociation enthalpies in kcal/mol, from a machine-learned potential, ±0.5 kcal/mol)

CC(C)CC(CCO)=NO + F (hydrogen fluoride) → OCF + CC(CC(C)C)=NO; broken C-C in CC(C)CC(CCO)=NO 75.6, F-H in F (hydrogen fluoride) 136.3; formed C-F in OCF 116.6, C-H in CC(CC(C)C)=NO 89.5; ΔH 211.9 - 206.1 = 5.8 kcal/mol

CC(CCl)=NO + N (ammonia) → NC(CCl)=NO + C (methane); broken C-C in CC(CCl)=NO 100.5, N-H in N (ammonia) 107.2; formed C-N in NC(CCl)=NO 107.0, C-H in C (methane) 104.7; ΔH 207.7 - 211.7 = -4.0 kcal/mol

CC(CN)=NO + C (methane) → CN=C(C)CN + O (water); broken N-O in CC(CN)=NO 62.0, C-H in C (methane) 104.7; formed N-C in CN=C(C)CN 72.8, O-H in O (water) 118.6; ΔH 166.7 - 191.4 = -24.7 kcal/mol

CC(CP(C)C)=NO + Cl (hydrogen chloride) → CP(C)CCl + CC=NO; broken C-C in CC(CP(C)C)=NO 92.5, Cl-H in Cl (hydrogen chloride) 103.0; formed C-Cl in CP(C)CCl 79.6, C-H in CC=NO 104.1; ΔH 195.5 - 183.7 = 11.8 kcal/mol